**Calculated torsional energies (isolated molecules, the rest relaxed at each angle, atoms numbered as in the SMILES, hydrogens last, from a machine-learned potential, ±0.004 eV)**

C=C(C)[C@@H]1C=CCCC1:

C1-C2-C4-C5 angle (degrees)	relative energy (eV)
-150	0.039
-120	0.000
-90	0.043
-60	0.148
-30	0.135
0	0.036
30	0.013
60	0.070
90	0.064
120	0.049
150	0.102
180	0.146

CC(C)(C)c1cccc2ccccc12:

C1-C2-C5-C6 angle (degrees)	relative energy (eV)
-150	0.158
-120	0.001
-90	0.139
-60	0.203
-30	0.150
0	0.000
30	0.150
60	0.203
90	0.139
120	0.001
150	0.158
180	0.204

C/C(Cl)=C/CO:

C2-C4-C5-O6 angle (degrees)	relative energy (eV)
-150	0.018
-120	0.000
-90	0.009
-60	0.029
-30	0.105
0	0.153
30	0.105
60	0.029
90	0.009
120	0.000
150	0.018
180	0.050